## Computed geometry and vibrations of CO[C@H](N(C)CCl)[P@@](C)c1ccc(N(N)C(C)(C)C)cc1, C15H27ClN3OP (isolated molecules, Å, at the energy minimum)

48
CO[C@H](N(C)CCl)[P@@](C)c1ccc(N(N)C(C)(C)C)cc1
H -0.246 2.797 3.713
H 2.535 -1.464 0.974
C 1.635 -1.023 0.566
H -4.747 2.342 -0.485
H -3.519 1.503 2.593
H -4.390 -1.096 1.491
H 0.422 0.456 -2.211
H -5.149 1.198 0.810
O -3.149 1.735 0.588
C -0.986 2.026 3.512
H 3.594 -3.816 -2.162
C -0.714 0.084 -0.425
H 3.937 0.849 -0.833
C 2.958 -1.767 -2.405
C -3.434 -1.153 0.971
H -1.715 2.022 4.330
H -0.484 1.062 3.484
H 4.152 -2.331 -4.104
H 2.694 -3.191 -0.782
N 3.970 -0.153 -0.958
H -4.763 2.889 1.209
H 4.044 -0.568 -0.035
C 0.494 -0.967 1.361
N -1.607 2.306 2.226
H 0.880 -2.430 -2.370
C 3.996 -1.453 -3.476
C 3.434 -2.935 -1.540
H -3.189 -2.205 0.834
N 2.754 -0.526 -1.604
C 0.427 0.040 -1.213
H -1.613 0.542 -0.812
H 0.526 -1.362 2.369
Cl -3.231 4.319 3.188
H 1.828 -2.991 -3.747
H -2.318 3.837 1.047
H -1.055 4.284 2.244
C -4.532 2.058 0.541
H -3.518 -0.671 -0.001
C -0.697 -0.420 0.880
C -2.688 1.394 1.875
H 3.648 -0.632 -4.101
C 1.648 -2.144 -3.086
P -2.126 -0.401 2.014
H 4.379 -2.697 -1.053
H 4.942 -1.169 -3.025
C -1.913 3.658 2.033
H 1.273 -1.315 -3.686
C 1.612 -0.523 -0.736

Harmonic vibrations (cm^-1): 13, 21, 33, 50, 53, 64, 82, 102, 108, 136, 163, 167, 176, 183, 192, 210, 221, 234, 248, 264, 274, 280, 291, 305, 311, 324, 337, 374, 378, 386, 400, 415, 420, 448, 454, 460, 474, 543, 555, 576, 594, 620, 648, 717, 733, 750, 780, 811, 846, 862, 885, 906, 913, 917, 932, 943, 960, 962, 964, 975, 998, 1004, 1034, 1047, 1059, 1072, 1124, 1127, 1138, 1143, 1158, 1162, 1187, 1201, 1218, 1245, 1253, 1268, 1276, 1287, 1296, 1302, 1315, 1324, 1328, 1334, 1348, 1391, 1392, 1399, 1422, 1422, 1461, 1467, 1476, 1478, 1483, 1492, 1494, 1497, 1498, 1503, 1505, 1511, 1512, 1522, 1528, 1530, 1597, 1638, 1672, 2924, 3005, 3020, 3032, 3036, 3039, 3044, 3089, 3101, 3108, 3114, 3116, 3120, 3124, 3124, 3133, 3137, 3141, 3142, 3148, 3164, 3183, 3192, 3209, 3220, 3452, 3564
Zero-point energy: 257.7 kcal/mol
Entropy at 298.15 K (vibrations below 60 cm^-1 counted as 60): 692.8 J/(mol K)
Rotational constants (GHz): 0.545, 0.112, 0.107